Distorted molecules, calculated positions (Å) and forces (eV/Å, ±0.009). Atoms in the order of the SMILES, hydrogens last

## C=CCC(F)(F)F

Energy above the relaxed shape: 1.080 eV

Positions:
C1 -0.750 0.592 -1.768
C2 -0.699 -0.183 -0.689
C3 -0.259 0.079 0.649
C4 0.982 -0.516 1.128
F5 1.390 -0.088 2.329
F6 0.679 -1.815 1.254
F7 2.028 -0.432 0.301
H8 -0.413 1.620 -1.739
H9 -1.132 0.220 -2.707
H10 -1.038 -1.211 -0.744
H11 -0.966 0.197 1.405
H12 0.119 1.329 0.591

Forces:
C1 0.155 0.228 0.314
C2 -0.913 -2.055 -1.158
C3 2.771 8.078 -0.430
C4 0.380 -1.584 0.321
F5 -0.257 0.174 -0.316
F6 0.637 -1.185 0.374
F7 -0.308 0.232 0.051
H8 0.013 0.023 0.037
H9 0.011 -0.047 0.062
H10 -0.225 -0.167 -0.657
H11 -1.302 -0.682 1.178
H12 -0.962 -3.015 0.226

## CO[C@H](CO)C[C@@H]1CO1

Energy above the relaxed shape: 0.795 eV

Positions:
C1 -0.808 0.368 -2.619
O2 -0.014 -0.221 -1.613
C3 -0.720 -0.522 -0.427
C4 -1.474 0.676 0.156
O5 -0.859 1.886 0.091
C6 0.299 -1.148 0.515
C7 1.444 -0.244 0.861
C8 2.133 -0.354 2.143
O9 1.196 0.705 1.918
H10 -0.203 0.396 -3.520
H11 -1.707 -0.228 -2.812
H12 -1.100 1.384 -2.352
H13 -1.488 -1.282 -0.643
H14 -2.331 0.899 -0.479
H15 -1.869 0.379 1.134
H16 -0.078 1.778 0.933
H17 0.701 -2.038 0.028
H18 -0.198 -1.462 1.435
H19 1.983 0.181 0.024
H20 1.803 -1.100 2.855
H21 3.162 -0.033 2.230

Forces:
C1 -0.052 0.006 -0.027
O2 0.011 0.014 0.031
C3 0.095 -0.041 0.009
C4 -1.835 -1.081 -1.156
O5 5.170 0.695 4.806
C6 0.041 -0.041 0.002
C7 0.019 -0.068 -0.017
C8 -0.011 -0.043 -0.031
O9 -0.134 0.156 -0.054
H10 0.008 -0.008 -0.010
H11 0.018 -0.001 0.004
H12 0.001 -0.014 -0.008
H13 0.011 0.015 0.025
H14 -0.510 -0.811 -0.033
H15 0.130 0.168 0.130
H16 -2.979 1.032 -3.683
H17 0.012 -0.006 0.003
H18 -0.004 0.002 0.000
H19 0.001 0.003 -0.002
H20 -0.003 0.004 0.005
H21 0.012 0.018 0.007